**Computed bonds broken and formed (isolated molecules, 298.15 K, bond dissociation enthalpies in kcal/mol, ±0.6 kcal/mol)**

O=[N+]([O-])Nc1ccc(-c2ccccc2)cc1 + ammonia, N → (4-aminophenyl)benzene, Nc1ccc(-c2ccccc2)cc1 + N[N+](=O)[O-]: ΔH -0.3 kcal/mol
  broken: C-N in O=[N+]([O-])Nc1ccc(-c2ccccc2)cc1 102.9, N-H in ammonia, N 107.2
  formed: C-N in (4-aminophenyl)benzene, Nc1ccc(-c2ccccc2)cc1 104.4, N-H in N[N+](=O)[O-] 106.0

O=[N+]([O-])Nc1ccc(C2CC2)cc1 + methane, C → nitromethane, C[N+](=O)[O-] + (4-aminophenyl)cyclopropane, Nc1ccc(C2CC2)cc1: ΔH -10.9 kcal/mol
  broken: N-N in O=[N+]([O-])Nc1ccc(C2CC2)cc1 33.9, C-H in methane, C 104.7
  formed: N-C in nitromethane, C[N+](=O)[O-] 60.5, N-H in (4-aminophenyl)cyclopropane, Nc1ccc(C2CC2)cc1 89.0

2-(4-nitrophenyl)furan, O=[N+]([O-])c1ccc(-c2ccco2)cc1 + ammonia, N → 2-aminofuran, Nc1ccco1 + nitrobenzene, O=[N+]([O-])c1ccccc1: ΔH 11.4 kcal/mol
  broken: C-C in 2-(4-nitrophenyl)furan, O=[N+]([O-])c1ccc(-c2ccco2)cc1 128.6, N-H in ammonia, N 107.2
  formed: C-N in 2-aminofuran, Nc1ccco1 111.0, C-H in nitrobenzene, O=[N+]([O-])c1ccccc1 113.4

O=[N+]([O-])c1ccc(CF)cc1 + chloromethane, CCl → nitromethane, C[N+](=O)[O-] + FCc1ccc(Cl)cc1: ΔH -0.2 kcal/mol
  broken: N-C in O=[N+]([O-])c1ccc(CF)cc1 73.5, C-Cl in chloromethane, CCl 83.6
  formed: N-C in nitromethane, C[N+](=O)[O-] 60.5, C-Cl in FCc1ccc(Cl)cc1 96.8

O=[N+]([O-])c1ccc(S)cc1 + hydrogen, [H][H] → nitrobenzene, O=[N+]([O-])c1ccccc1 + hydrogen sulfide, S: ΔH -11.8 kcal/mol
  broken: C-S in O=[N+]([O-])c1ccc(S)cc1 88.4, H-H in hydrogen, [H][H] 104.1
  formed: C-H in nitrobenzene, O=[N+]([O-])c1ccccc1 113.4, S-H in hydrogen sulfide, S 90.9